## Electron affinities of radicals, calculated (gas phase, 298.15 K, machine-learned potential, ±0.5 kcal/mol)

radical	anion	electron affinity (kcal/mol)
[O]P(=O)(O)Oc1ncccc1C1CC1	O=P([O-])(O)Oc1ncccc1C1CC1	102.0
[O]P(=O)(O)c1ncccc1F	O=P([O-])(O)c1ncccc1F	99.5
[O]P(=O)(O)c1ncccc1S	O=P([O-])(O)c1ncccc1S	106.0
O=P(O)(O)c1ncccc1[S]	O=P(O)(O)c1ncccc1[S-]	79.9
[O]S(=O)(=O)Oc1ccccn1	O=S(=O)([O-])Oc1ccccn1	118.9
[O]S(=O)(=O)Oc1ncccc1Cl	O=S(=O)([O-])Oc1ncccc1Cl	117.2
O=[N+]([O-])c1ccc(-c2cccnc2[S])cc1	O=[N+]([O-])c1ccc(-c2cccnc2[S-])cc1	71.4
[O]c1ncccc1[N+](=O)[O-]	O=[N+]([O-])c1cccnc1[O-]	82.5